Computed bonds broken and formed (isolated molecules, 298.15 K, bond dissociation enthalpies in kJ/mol, ±3 kJ/mol)

CC(=O)Nc1ccncc1CO + [H][H] (hydrogen) → CC=O (acetaldehyde) + Nc1ccncc1CO; broken C-N in CC(=O)Nc1ccncc1CO 371.7, H-H in [H][H] (hydrogen) 435.4; formed C-H in CC=O (acetaldehyde) 372.9, N-H in Nc1ccncc1CO 409.9; ΔH 807.1 - 782.8 = 24.3 kJ/mol

CC(=O)Nc1ccncc1Cc1ccccc1 + C (methane) → Cc1ccccc1 (toluene) + CC(=O)Nc1ccncc1C; broken C-C in CC(=O)Nc1ccncc1Cc1ccccc1 389.4, C-H in C (methane) 438.0; formed C-C in Cc1ccccc1 (toluene) 431.1, C-H in CC(=O)Nc1ccncc1C 378.2; ΔH 827.4 - 809.3 = 18.1 kJ/mol